# Calculated enthalpies of homolysis (gas phase, 298.15 K, ±2 kJ/mol)

## O=C(CS)OC[N+](=O)[O-]

bond: radicals formed; enthalpy of homolysis (kJ/mol)
- C-N: [CH2]OC(=O)CS + O=[N+][O-]; 244.6
- C-S: [CH2]C(=O)OC[N+](=O)[O-] + sulfanyl radical, [SH]; 286.6
- C-H: O=C([CH]S)OC[N+](=O)[O-] + hydrogen atom, [H]; 349.1
- C-O: [O]C(=O)CS + [CH2][N+](=O)[O-]; 364.4
- S-H: O=C(C[S])OC[N+](=O)[O-] + hydrogen atom, [H]; 366.8
- C-C: O=[C]OC[N+](=O)[O-] + [CH2]S; 370.3
- C-O: O=[C]CS + [O]C[N+](=O)[O-]; 408.4
- C-H: O=C(CS)O[CH][N+](=O)[O-] + hydrogen atom, [H]; 409.6

## O=C(C[N+](=O)[O-])OCF

- C-N: [CH2]C(=O)OCF + O=[N+][O-]; 211.7
- C-C: O=[C]OCF + [CH2][N+](=O)[O-]; 365.2
- C-O: O=[C]C[N+](=O)[O-] + [O]CF; 392.5
- C-O: [O]C(=O)C[N+](=O)[O-] + [CH2]F; 403.3
- C-H: O=C([CH][N+](=O)[O-])OCF + hydrogen atom, [H]; 414.5
- C-H: O=C(C[N+](=O)[O-])O[CH]F + hydrogen atom, [H]; 428.3
- C-F: [CH2]OC(=O)C[N+](=O)[O-] + fluorine atom, [F]; 480.5

## O=C(O)CC(=O)OCS

- C-S: [CH2]OC(=O)CC(=O)O + sulfanyl radical, [SH]; 313.5
- C-O: [O]C(=O)CC(=O)O + [CH2]S; 354.8
- C-C: O=[C]O + [CH2]C(=O)OCS; 359.9
- C-C: [CH2]C(=O)O + O=[C]OCS; 366.6
- S-H: O=C(O)CC(=O)OC[S] + hydrogen atom, [H]; 367.6
- C-H: O=C(O)[CH]C(=O)OCS + hydrogen atom, [H]; 389.9
- C-H: O=C(O)CC(=O)O[CH]S + hydrogen atom, [H]; 406.8
- C-O: O=[C]CC(=O)O + [O]CS; 417.1
- C-O: O=[C]CC(=O)OCS + hydroxyl radical, [OH]; 457.1
- O-H: [O]C(=O)CC(=O)OCS + hydrogen atom, [H]; 463.7

## O=C(O)COC(=O)CF

- C-O: [CH2]C(=O)O + [O]C(=O)CF; 353.8
- C-C: O=[C]O + [CH2]OC(=O)CF; 376.6
- C-C: O=[C]OCC(=O)O + [CH2]F; 386.8
- C-H: O=C(O)COC(=O)[CH]F + hydrogen atom, [H]; 393.3
- C-H: O=C(O)[CH]OC(=O)CF + hydrogen atom, [H]; 403.9
- C-O: [O]CC(=O)O + O=[C]CF; 419.7
- C-F: [CH2]C(=O)OCC(=O)O + fluorine atom, [F]; 436.0
- C-O: O=[C]COC(=O)CF + hydroxyl radical, [OH]; 458.5
- O-H: [O]C(=O)COC(=O)CF + hydrogen atom, [H]; 468.7

## O=CCC(=O)OCF

- C-C: formyl radical, [CH]=O + [CH2]C(=O)OCF; 323.1
- C-C: [CH2]C=O + O=[C]OCF; 352.7
- C-H: O=[C]CC(=O)OCF + hydrogen atom, [H]; 376.1
- C-H: O=C[CH]C(=O)OCF + hydrogen atom, [H]; 381.0
- C-O: O=[C]CC=O + [O]CF; 395.4
- C-O: [O]C(=O)CC=O + [CH2]F; 398.0
- C-H: O=CCC(=O)O[CH]F + hydrogen atom, [H]; 427.2
- C-F: [CH2]OC(=O)CC=O + fluorine atom, [F]; 480.9

## O=CCC(=O)OCO

- C-C: formyl radical, [CH]=O + [CH2]C(=O)OCO; 323.8
- C-C: [CH2]C=O + O=[C]OCO; 356.4
- C-H: O=[C]CC(=O)OCO + hydrogen atom, [H]; 375.7
- C-H: O=C[CH]C(=O)OCO + hydrogen atom, [H]; 393.6
- C-O: [O]C(=O)CC=O + [CH2]O; 395.0
- C-H: O=CCC(=O)O[CH]O + hydrogen atom, [H]; 412.4
- C-O: O=[C]CC=O + [O]CO; 414.8
- C-O: [CH2]OC(=O)CC=O + hydroxyl radical, [OH]; 421.6
- O-H: [O]COC(=O)CC=O + hydrogen atom, [H]; 450.0

## O=CCOC(=O)CF

- C-C: formyl radical, [CH]=O + [CH2]OC(=O)CF; 339.6
- C-O: [CH2]C=O + [O]C(=O)CF; 342.0
- C-H: O=C[CH]OC(=O)CF + hydrogen atom, [H]; 375.0
- C-H: O=[C]COC(=O)CF + hydrogen atom, [H]; 376.2
- C-C: O=[C]OCC=O + [CH2]F; 386.9
- C-H: O=CCOC(=O)[CH]F + hydrogen atom, [H]; 393.1
- C-O: [O]CC=O + O=[C]CF; 415.4
- C-F: [CH2]C(=O)OCC=O + fluorine atom, [F]; 436.0

## O=CCOC(=O)CO

- C-C: formyl radical, [CH]=O + [CH2]OC(=O)CO; 339.4
- C-O: [CH2]C=O + [O]C(=O)CO; 346.7
- C-H: O=CCOC(=O)[CH]O + hydrogen atom, [H]; 354.3
- C-H: O=C[CH]OC(=O)CO + hydrogen atom, [H]; 374.4
- C-H: O=[C]COC(=O)CO + hydrogen atom, [H]; 375.8
- C-O: [CH2]C(=O)OCC=O + hydroxyl radical, [OH]; 379.3
- C-C: O=[C]OCC=O + [CH2]O; 386.5
- C-O: [O]CC=O + O=[C]CO; 423.3
- O-H: [O]CC(=O)OCC=O + hydrogen atom, [H]; 458.1